Relaxed molecules, calculated positions (Å). Atoms in the order of the SMILES, hydrogens last

CC(=N)C1CC1

atom x y z
C1 1.86 0.30 -0.87
C2 0.63 0.50 -0.04
N3 0.40 1.51 0.70
C4 -0.38 -0.58 -0.12
C5 -1.21 -0.88 1.11
C6 -1.85 -0.20 -0.06
H7 1.60 0.19 -1.92
H8 2.37 -0.63 -0.58
H9 2.56 1.13 -0.76
H10 1.17 2.17 0.65
H11 -0.12 -1.42 -0.75
H12 -1.46 -1.91 1.30
H13 -0.99 -0.27 1.97
H14 -2.53 -0.77 -0.67
H15 -2.04 0.85 0.04

Bonds of each atom but hydrogen, with their lengths:
C1: C2 1.50, H7 1.09, H8 1.10, H9 1.09
C2: C1 1.50, N3 1.27, C4 1.48
N3: C2 1.27, H10 1.02
C4: C2 1.48, C5 1.51, C6 1.52, H11 1.08
C5: C4 1.51, C6 1.50, H12 1.08, H13 1.08
C6: C4 1.52, C5 1.50, H14 1.08, H15 1.07

Angles: C1–C2–N3 125°, C1–C2–C4 116°, N3–C2–C4 119°, C2–C4–C5 118°, C2–C4–C6 118°, C5–C4–C6 59°, C4–C5–C6 61°, C4–C6–C5 60°

C=C[C@H](CCl)OC(=O)C[C@@H]1CO1

atom x y z
C1 -3.43 -1.23 1.32
C2 -2.25 -0.65 1.49
C3 -1.09 -0.87 0.58
C4 0.10 -1.51 1.26
Cl5 -0.27 -3.19 1.73
O6 -0.65 0.44 0.14
C7 0.01 0.46 -1.03
O8 0.18 -0.50 -1.74
C9 0.55 1.84 -1.31
C10 2.03 1.89 -1.02
C11 2.94 0.79 -1.34
O12 2.50 1.01 0.01
H13 -3.61 -1.89 0.48
H14 -4.25 -1.07 2.01
H15 -2.07 0.01 2.34
H16 -1.39 -1.46 -0.29
H17 0.95 -1.54 0.58
H18 0.38 -0.97 2.16
H19 0.03 2.57 -0.69
H20 0.38 2.07 -2.36
H21 2.45 2.89 -0.97
H22 2.54 -0.10 -1.80
H23 3.99 1.01 -1.51

Bonds of each atom but hydrogen, with their lengths:
C1: C2 1.33, H13 1.08, H14 1.08
C2: C1 1.33, C3 1.49, H15 1.09
C3: C2 1.49, C4 1.51, O6 1.45, H16 1.09
C4: C3 1.51, Cl5 1.78, H17 1.09, H18 1.09
Cl5: C4 1.78
O6: C3 1.45, C7 1.34
C7: O6 1.34, O8 1.21, C9 1.51
O8: C7 1.21
C9: C7 1.51, C10 1.51, H19 1.09, H20 1.09
C10: C9 1.51, C11 1.46, O12 1.43, H21 1.09
C11: C10 1.46, O12 1.44, H22 1.08, H23 1.09
O12: C10 1.43, C11 1.44

Angles: C1–C2–C3 123°, C2–C3–C4 114°, C2–C3–O6 107°, C4–C3–O6 106°, C3–C4–Cl5 111°, C3–O6–C7 115°, O6–C7–O8 125°, O6–C7–C9 111°, O8–C7–C9 125°, C7–C9–C10 110°, C9–C10–C11 123°, C9–C10–O12 116°, C11–C10–O12 59°, C10–C11–O12 59°, C10–O12–C11 61°